Computed tautomers (isolated molecules, 298.15 K, ±1.5 to 4 kJ/mol)

tautomer A	tautomer B	ΔH (A to B) (kJ/mol)	ΔG (A to B) (kJ/mol)	B at equilibrium (%)
CNc1cc(CC=NO)cs1	CN=C1CC(CC=NO)=CS1	25	23	<1
CNc1cc(CC=NO)cs1	CNc1cc(CCN=O)cs1	65	63	<1
CNc1cc(CC=NO)cs1	CN=C1CC(CCN=O)=CS1	90	87	<1
CNc1cc(Cl)c(C(N)=O)cc1C	CN=C1C=C(Cl)C(C(N)=O)C=C1C	99	96	<1
CNc1cc(Cl)c(C(N)=O)cc1C	CNc1cc(Cl)c(C(=N)O)cc1C	50	51	<1
CNc1cc(Cl)c(C(N)=O)cc1C	CN=C1C=C(Cl)C(C(=N)O)C=C1C	153	152	<1
CNc1cc(Cl)c(C(N)=O)cc1C	CN=C1C=C(Cl)C(=C(N)O)C=C1C	134	135	<1
CNc1cc(F)cc(NC(=O)c2ccccc2)c1	CNc1cc(F)cc(N=C(O)c2ccccc2)c1	42	42	<1
CNc1cc(F)ns1	CN=C1CC(F)=NS1	42	39	<1
CNc1cc(F)ns1	CN=c1cc(F)[nH]s1	73	72	<1
CNc1cc(N)nn1C(C)(C)C	CNc1cc(=N)[nH]n1C(C)(C)C	67	70	<1
CNc1cc(N)nn1C(C)(C)C	CN=c1cc(N)[nH]n1C(C)(C)C	66	67	<1
CNc1cc(N)nn1C(C)(C)C	CN=C1CC(=N)NN1C(C)(C)C	76	75	<1
CNc1cc(N)nn1C(C)(C)C	CN=C1CC(N)=NN1C(C)(C)C	35	33	<1
CNc1cc(O)[nH]c1Cl	CNC1CC(=O)N=C1Cl	-31	-25	>99
CNc1cc(O)[nH]c1Cl	CNC1C=C(O)N=C1Cl	28	34	<1
CNc1cc(O)[nH]c1Cl	CNC1=C(Cl)NC(=O)C1	-45	-42	>99
CNc1cc(O)[nH]c1Cl	CNC1=C(Cl)N=C(O)C1	-8	-3	77
CNc1cc([N+](=O)[O-])c(OC(=O)c2cc(NC(C)=O)n[nH]2)nn1	C=C(O)N=C1CC(C(=O)Oc2n[nH]c(=NC)cc2[N+](=O)[O-])N=N1	261	267	<1
CNc1cc([N+](=O)[O-])c(OC(=O)c2cc(NC(C)=O)n[nH]2)nn1	CNc1cc([N+](=O)[O-])c(OC(=O)C2C=C(N=C(C)O)N=N2)nn1	165	167	<1
CNc1cc([N+](=O)[O-])c(OC(=O)c2cc(NC(C)=O)n[nH]2)nn1	CNc1cc([N+](=O)[O-])c(OC(=O)C2=NNC(=NC(C)=O)C2)nn1	80	81	<1
CNc1cc([N+](=O)[O-])c(OC(=O)c2cc(NC(C)=O)n[nH]2)nn1	CNc1cc([N+](=O)[O-])c(OC(=O)C2=NN=C(N=C(C)O)C2)nn1	104	107	<1
CNc1cc2cccc(C(C)=O)c2c2ncoc12	C=C(O)c1cccc2cc(NC)c3ocnc3c12	41	45	<1
CNc1ccc(C(=O)NC2CNC2)c(N(C)c2cncnn2)c1	CNc1ccc(C(O)=NC2CNC2)c(N(C)c2cncnn2)c1	41	47	<1
CNc1ccc(C(=O)NC2CNC2)c(N(C)c2cncnn2)c1	CN=C1C=CC(=C(O)NC2CNC2)C(N(C)c2cncnn2)=C1	138	140	<1
CNc1ccc(C(=O)NC2CNC2)c(N(C)c2cncnn2)c1	CN=C1C=CC(C(O)=NC2CNC2)C(N(C)c2cncnn2)=C1	157	161	<1
CNc1ccc(C(=O)NC2CNC2)c(N(C)c2cncnn2)c1	CN=C1C=CC(C(=O)NC2CNC2)C(N(C)c2cncnn2)=C1	105	105	<1
CNc1ccc(C(=O)c2ccnnn2)c(C(F)(F)F)c1	CN=C1C=CC(=C(O)c2ccnnn2)C(C(F)(F)F)=C1	106	108	<1
CNc1ccc(C(=O)c2ccnnn2)c(C(F)(F)F)c1	CN=C1C=CC(C(=O)c2ccnnn2)=C(C(F)(F)F)C1	107	105	<1
CNc1ccc(C(=O)c2ccnnn2)c(C(F)(F)F)c1	CN=C1C=C(C(F)(F)F)C(C(=O)c2ccnnn2)=CC1	110	110	<1
CNc1ccc(C(=O)c2ccnnn2)c(C(F)(F)F)c1	CN=C1C=CC(C(=O)c2ccnnn2)C(C(F)(F)F)=C1	97	95	<1
CNc1ccc(F)[nH]1	CN=C1CC=C(F)N1	11	12	<1
CNc1ccc(F)[nH]1	CNC1=NC(F)=CC1	-15	-16	>99
CNc1ccc(F)[nH]1	CNC1=CCC(F)=N1	-5	-4	85
CNc1ccc(N)c(C#Cn2ncnn2)n1	CN=c1ccc(N)c(C#Cn2ncnn2)[nH]1	65	65	<1